Distorted molecules, computed positions (Å), displacements from the relaxed shape (Å), forces (kcal/mol/Å, ±0.2) and work on the way back, half of force times distance (kcal/mol). Atoms in the order of the SMILES, hydrogens last

CS[C@H](O)/C=C\C(=O)C1CCC1:

atom x y z dx dy dz Fx Fy Fz work
C1 2.384 1.643 1.710 -0.005 -0.001 -0.090 -10.4 43.1 65.1 2.9
S2 3.655 1.560 0.572 -0.035 -0.040 0.013 26.1 -2.8 -27.6 0.6
C3 2.728 1.077 -0.930 0.011 -0.052 0.000 5.3 58.7 -14.0 1.5
O4 1.869 2.114 -1.392 0.077 0.048 -0.043 -19.1 -32.7 31.2 2.2
C5 2.240 -0.269 -0.690 0.013 -0.005 -0.009 31.3 -39.0 -15.3 -0.4
C6 1.038 -0.719 -0.320 0.011 0.016 -0.029 -12.6 -81.4 6.0 0.8
C7 -0.203 -0.051 -0.062 0.016 -0.051 -0.065 -29.2 130.2 20.3 4.2
O8 -0.321 1.250 -0.048 0.000 0.030 -0.055 14.5 -88.2 -5.4 1.2
C9 -1.435 -0.841 0.250 -0.026 0.029 -0.030 59.5 -40.3 36.6 1.9
C10 -2.777 -0.180 0.483 0.005 0.030 -0.004 -16.0 -34.4 32.6 0.6
C11 -3.387 -1.305 -0.429 0.016 0.021 -0.048 -2.7 -13.9 42.4 1.2
C12 -1.947 -1.557 -0.994 0.052 0.062 -0.042 -46.2 -113.7 88.4 6.6
H13 2.881 1.972 2.660 0.024 -0.019 -0.058 -6.7 -1.9 -16.8 -0.4
H14 1.571 2.358 1.562 -0.034 0.019 0.050 6.8 1.8 -12.5 0.4
H15 1.943 0.742 1.997 -0.024 0.087 0.029 -15.1 -41.2 0.3 1.6
H16 3.505 1.100 -1.668 0.011 0.023 0.025 12.7 -12.6 -8.0 0.2
H17 1.052 1.988 -0.831 0.072 0.041 -0.007 9.2 9.2 -16.5 -0.6
H18 3.084 -1.032 -0.860 0.074 -0.029 -0.055 -35.6 25.0 10.7 2.0
H19 0.895 -1.872 -0.188 -0.051 -0.064 -0.020 13.9 49.3 -7.1 1.9
H20 -1.097 -1.612 1.100 0.067 -0.030 0.030 -22.7 32.4 -41.1 1.9
H21 -2.751 0.760 0.034 0.055 0.003 0.044 -4.9 36.7 -18.4 0.5
H22 -3.178 -0.083 1.538 -0.040 0.014 0.030 14.3 -4.2 -28.6 0.7
H23 -4.182 -1.005 -1.104 -0.004 0.038 -0.014 -0.7 -5.0 -1.5 0.1
H24 -3.707 -2.156 0.272 0.054 -0.001 0.045 6.2 25.6 -29.8 0.5
H25 -1.716 -2.681 -1.112 -0.010 -0.026 -0.011 -1.2 43.3 0.8 0.6
H26 -1.907 -1.086 -1.857 -0.095 -0.030 0.009 23.0 56.0 -91.8 2.3

Sum of the work: 34.9 kcal/mol. Energy above the relaxed shape: 35.8 kcal/mol

CC[C@H]1CCC=C1CC(=O)O:

atom x y z dx dy dz Fx Fy Fz work
C1 0.315 -1.120 -2.613 -0.040 0.027 -0.006 29.6 -8.8 10.1 0.7
C2 -0.454 -0.486 -1.457 -0.040 0.018 0.005 25.4 25.4 22.9 0.2
C3 0.488 0.024 -0.268 -0.011 0.083 0.057 24.2 -97.1 -47.7 5.5
C4 1.497 1.007 -0.741 -0.025 -0.009 -0.007 29.8 25.6 -14.3 0.4
C5 1.772 1.860 0.465 0.031 -0.015 -0.057 -2.5 -15.3 75.4 2.1
C6 0.451 1.670 1.299 -0.011 0.007 0.014 115.9 90.9 -3.6 0.3
C7 -0.119 0.658 0.873 0.100 0.050 0.044 -159.8 -139.7 -25.6 12.0
C8 -1.509 0.066 1.373 0.002 -0.040 -0.010 74.7 35.4 70.1 1.0
C9 -1.463 -1.356 1.871 -0.029 -0.057 -0.048 23.8 23.0 26.1 1.6
O10 -0.450 -1.992 1.954 0.009 0.010 0.001 3.5 -15.6 -6.3 0.1
O11 -2.624 -1.788 2.392 0.013 -0.079 0.013 -24.5 94.3 -43.9 4.2
H12 1.097 -0.456 -2.991 0.022 -0.005 0.047 -12.1 8.6 -7.4 0.3
H13 -0.333 -1.471 -3.408 -0.018 -0.002 -0.004 -1.7 4.8 -3.4 0.0
H14 0.960 -1.976 -2.332 0.055 0.045 -0.075 -16.6 1.6 8.7 0.7
H15 -1.109 -1.229 -1.004 0.041 -0.012 0.077 -12.3 6.8 -7.9 0.6
H16 -0.941 0.452 -1.842 0.031 0.089 -0.014 -4.7 -25.0 9.6 1.3
H17 1.013 -0.934 0.140 0.000 0.010 0.078 -16.3 31.0 -16.2 0.5
H18 2.481 0.629 -1.058 0.035 0.033 0.071 -16.0 -5.2 -11.9 0.8
H19 1.032 1.653 -1.520 -0.044 0.016 -0.004 10.5 -10.0 5.8 0.3
H20 1.908 2.885 0.259 -0.023 -0.037 -0.026 13.2 26.4 -6.6 0.6
H21 2.648 1.469 1.145 0.055 -0.051 0.037 -32.6 17.1 -32.9 1.9
H22 0.196 2.200 2.132 0.033 -0.066 0.001 -12.5 35.1 45.8 1.3
H23 -1.847 0.770 2.199 0.019 0.023 0.008 1.5 -26.2 -19.5 0.4
H24 -2.199 0.059 0.643 0.098 -0.051 0.019 -56.7 11.9 -63.1 3.7
H25 -2.475 -2.614 2.703 0.032 -0.006 -0.003 16.4 -94.8 35.9 -0.5

Sum of the work: 40.1 kcal/mol. Energy above the relaxed shape: 39.5 kcal/mol

N#Cc1ccc(COCOCC(F)F)cc1:

atom x y z dx dy dz Fx Fy Fz work
N1 3.771 -2.945 3.772 0.000 0.000 0.000 -1.1 0.7 -0.8 0.0
C2 2.907 -2.470 3.164 0.000 0.000 0.000 1.3 -0.7 0.8 0.0
C3 1.834 -1.882 2.415 0.000 0.000 0.000 -0.1 -0.2 -0.4 0.0
C4 1.735 -2.112 1.042 0.000 0.000 0.000 1.0 -0.3 0.0 0.0
C5 0.688 -1.546 0.327 0.000 0.000 0.000 2.4 -0.9 2.9 0.0
C6 -0.260 -0.754 0.968 0.000 0.000 0.000 -8.7 -4.2 -22.2 0.0
C7 -1.381 -0.160 0.113 -0.009 -0.040 -0.077 10.3 56.6 128.3 6.1
O8 -1.046 1.259 0.002 0.000 0.000 0.000 -6.5 -17.5 -11.2 0.0
C9 -1.979 1.919 -0.803 0.000 0.000 0.000 1.8 2.9 0.6 0.0
O10 -1.953 1.497 -2.137 0.000 0.000 0.000 0.0 -0.2 -0.4 0.0
C11 -0.815 1.913 -2.857 0.000 0.000 0.000 -0.5 0.0 -1.1 0.0
C12 0.417 1.072 -2.592 0.000 0.000 0.000 0.8 0.8 0.4 0.0
F13 1.375 1.462 -3.473 0.000 0.000 0.000 -0.3 -0.3 0.2 0.0
F14 0.145 -0.237 -2.837 0.000 0.000 0.000 -0.2 -0.3 -0.1 0.0
C15 -0.151 -0.529 2.340 0.000 0.000 0.000 -4.9 3.2 -2.4 0.0
C16 0.888 -1.086 3.066 0.000 0.000 0.000 0.2 -0.1 -1.3 0.0
H17 2.471 -2.729 0.549 0.000 0.000 0.000 0.3 -0.2 0.0 0.0
H18 0.608 -1.717 -0.738 0.000 0.000 0.000 0.3 -0.4 -0.2 0.0
H19 -2.319 -0.188 0.737 0.000 0.000 0.000 12.4 -4.8 -19.5 0.0
H20 -1.491 -0.609 -0.777 0.000 0.000 0.000 -7.2 -34.5 -74.0 0.0
H21 -1.736 2.980 -0.728 0.000 0.000 0.000 -0.3 0.3 0.0 0.0
H22 -2.996 1.725 -0.459 0.000 0.000 0.000 -0.7 -0.1 -0.1 0.0
H23 -0.571 2.957 -2.642 0.000 0.000 0.000 0.1 0.0 0.1 0.0
H24 -1.054 1.813 -3.915 0.000 0.000 0.000 0.1 0.1 0.6 0.0
H25 0.815 1.151 -1.584 0.000 0.000 0.000 -0.1 -0.1 -0.2 0.0
H26 -0.885 0.090 2.839 0.000 0.000 0.000 -0.2 0.0 0.2 0.0
H27 0.975 -0.917 4.130 0.000 0.000 0.000 -0.3 0.2 -0.1 0.0

Sum of the work: 6.1 kcal/mol. Energy above the relaxed shape: 5.8 kcal/mol